**Computed conformers (gas phase, atoms numbered as in the SMILES, hydrogens last, machine-learned potential, ±0.1 kcal/mol)**

**CS(=O)(=O)CC(=O)[C@@H](O)CCl**

| conformer | shape | ΔE (kcal/mol) |
| --- | --- | --- |
| 1 | C1-S2-C5-C6 70°; S2-C5-C6-O7 -90°; C5-C6-C8-O9 -13°; C6-C8-O9-H18 -60°; C6-C8-C10-Cl11 -58°; hydrogen bond O9-H···O3 1.96 Å | 0.00 |
| 2 | C1-S2-C5-C6 -72°; S2-C5-C6-O7 91°; C5-C6-C8-O9 8°; C6-C8-O9-H18 68°; C6-C8-C10-Cl11 168°; hydrogen bond O9-H···O3 2.04 Å | 1.68 |
| 3 | C1-S2-C5-C6 -67°; S2-C5-C6-O7 89°; C5-C6-C8-O9 -177°; C6-C8-O9-H18 -3°; C6-C8-C10-Cl11 -48°; hydrogen bond O9-H···O7 2.02 Å | 1.72 |
| 4 | C1-S2-C5-C6 71°; S2-C5-C6-O7 -81°; C5-C6-C8-O9 -30°; C6-C8-O9-H18 -50°; C6-C8-C10-Cl11 63°; hydrogen bond O9-H···O3 1.94 Å | 2.23 |
| 5 | C1-S2-C5-C6 -173°; S2-C5-C6-O7 -95°; C5-C6-C8-O9 -9°; C6-C8-O9-H18 -61°; C6-C8-C10-Cl11 -60°; hydrogen bond O9-H···O4 1.90 Å | 2.51 |

**CP(C)C1(N(C(=O)c2ccccc2)C(C)(C)C)CCCCC1**

| conformer | shape | ΔE (kcal/mol) |
| --- | --- | --- |
| 1 | C1-P2-C4-N5 99°; P2-C4-N5-C6 -86°; C4-N5-C6-O7 30°; N5-C6-C8-C9 41°; C4-N5-C14-C15 -100°; P2 on C4 equatorial; N5 on C4 axial | 0.00 |
| 2 | C1-P2-C4-N5 134°; P2-C4-N5-C6 116°; C4-N5-C6-O7 133°; N5-C6-C8-C9 149°; C4-N5-C14-C15 152°; P2 on C4 equatorial; N5 on C4 axial | 0.25 |
| 3 | C1-P2-C4-N5 88°; P2-C4-N5-C6 -164°; C4-N5-C6-O7 -40°; N5-C6-C8-C9 156°; C4-N5-C14-C15 33°; P2 on C4 axial; N5 on C4 equatorial | 6.06 |
| 4 | C1-P2-C4-N5 -171°; P2-C4-N5-C6 95°; C4-N5-C6-O7 -44°; N5-C6-C8-C9 158°; C4-N5-C14-C15 -41° | 6.41 |
| 5 | C1-P2-C4-N5 -21°; P2-C4-N5-C6 126°; C4-N5-C6-O7 114°; N5-C6-C8-C9 -40°; C4-N5-C14-C15 49°; P2 on C4 axial; N5 on C4 equatorial | 6.72 |

**CSCC(C)(C)[C@@H]1C[C@@H](Br)C[C@@H]1NC(C)=O**

| conformer | shape | ΔE (kcal/mol) |
| --- | --- | --- |
| 1 | C1-S2-C3-C4 -179°; S2-C3-C4-C5 180°; C3-C4-C7-C8 78°; C11-C12-N13-C14 80°; C12-N13-C14-C15 180° | 0.00 |
| 2 | C1-S2-C3-C4 95°; S2-C3-C4-C5 63°; C3-C4-C7-C8 180°; C11-C12-N13-C14 136°; C12-N13-C14-C15 -176° | 1.32 |
| 3 | C1-S2-C3-C4 84°; S2-C3-C4-C5 -62°; C3-C4-C7-C8 25°; C11-C12-N13-C14 76°; C12-N13-C14-C15 176° | 1.35 |
| 4 | C1-S2-C3-C4 -179°; S2-C3-C4-C5 -178°; C3-C4-C7-C8 -56°; C11-C12-N13-C14 78°; C12-N13-C14-C15 -178° | 2.36 |
| 5 | C1-S2-C3-C4 -95°; S2-C3-C4-C5 178°; C3-C4-C7-C8 -60°; C11-C12-N13-C14 84°; C12-N13-C14-C15 -177° | 2.49 |

**CSCC(C)(C)[C@@H]1C[C@@H](Br)C[C@H]1NC(C)=O**

| conformer | shape | ΔE (kcal/mol) |
| --- | --- | --- |
| 1 | C1-S2-C3-C4 -174°; S2-C3-C4-C5 -62°; C3-C4-C7-C8 -179°; C11-C12-N13-C14 -137°; C12-N13-C14-C15 -171° | 0.00 |
| 2 | C1-S2-C3-C4 98°; S2-C3-C4-C5 -62°; C3-C4-C7-C8 -180°; C11-C12-N13-C14 -120°; C12-N13-C14-C15 -179° | 1.37 |
| 3 | C1-S2-C3-C4 -177°; S2-C3-C4-C5 65°; C3-C4-C7-C8 -54°; C11-C12-N13-C14 -121°; C12-N13-C14-C15 -178° | 2.19 |
| 4 | C1-S2-C3-C4 169°; S2-C3-C4-C5 -64°; C3-C4-C7-C8 -176°; C11-C12-N13-C14 -124°; C12-N13-C14-C15 -179° | 2.36 |
| 5 | C1-S2-C3-C4 96°; S2-C3-C4-C5 58°; C3-C4-C7-C8 -62°; C11-C12-N13-C14 -117°; C12-N13-C14-C15 -178° | 2.60 |

**CSCC(C)(C)[C@@H]1C[C@H](Br)C[C@@H]1NC(C)=O**

| conformer | shape | ΔE (kcal/mol) |
| --- | --- | --- |
| 1 | C1-S2-C3-C4 -160°; S2-C3-C4-C5 -63°; C3-C4-C7-C8 169°; C11-C12-N13-C14 128°; C12-N13-C14-C15 -174° | 0.00 |
| 2 | C1-S2-C3-C4 93°; S2-C3-C4-C5 63°; C3-C4-C7-C8 -176°; C11-C12-N13-C14 139°; C12-N13-C14-C15 -174° | 1.11 |
| 3 | C1-S2-C3-C4 -95°; S2-C3-C4-C5 -179°; C3-C4-C7-C8 -56°; C11-C12-N13-C14 137°; C12-N13-C14-C15 -174° | 1.53 |
| 4 | C1-S2-C3-C4 161°; S2-C3-C4-C5 59°; C3-C4-C7-C8 -178°; C11-C12-N13-C14 138°; C12-N13-C14-C15 -176° | 1.94 |
| 5 | C1-S2-C3-C4 -179°; S2-C3-C4-C5 -178°; C3-C4-C7-C8 -58°; C11-C12-N13-C14 86°; C12-N13-C14-C15 -167° | 2.99 |

**C=C(Nc1cnc2c(c1)C[C@@H](CCO)C2)[N+](=O)[O-]**

| conformer | shape | ΔE (kcal/mol) |
| --- | --- | --- |
| 1 | C1-C2-N3-C4 -3°; C2-N3-C4-C5 -134°; C10-C11-C12-C13 -180°; C11-C12-C13-O14 59°; C12-C13-O14-H31 180° | 0.00 |
| 2 | C1-C2-N3-C4 2°; C2-N3-C4-C5 139°; C10-C11-C12-C13 -177°; C11-C12-C13-O14 60°; C12-C13-O14-H31 67° | 0.43 |
| 3 | C1-C2-N3-C4 5°; C2-N3-C4-C5 130°; C10-C11-C12-C13 -178°; C11-C12-C13-O14 178°; C12-C13-O14-H31 177° | 0.54 |
| 4 | C1-C2-N3-C4 -5°; C2-N3-C4-C5 50°; C10-C11-C12-C13 -60°; C11-C12-C13-O14 -58°; C12-C13-O14-H31 -66° | 0.60 |
| 5 | C1-C2-N3-C4 1°; C2-N3-C4-C5 136°; C10-C11-C12-C13 -63°; C11-C12-C13-O14 178°; C12-C13-O14-H31 61° | 0.78 |